Calculated tautomers (gas phase, 298.15 K, from a machine-learned potential, ±3 kJ/mol)

tautomer A: tautomer B; ΔH (A to B) (kJ/mol); ΔG (A to B) (kJ/mol)
Cc1cccc2ccc(C(=O)O)cc12: C=c1cccc2ccc(=C(O)O)cc12; 238; 235
Cc1cccc2ccc(C(=O)O)cc12: C=c1cccc2c1=CC(C(=O)O)C=C2; 200; 198
COC1COC2c3cn[nH]c3CC12F: COC1COC2c3c[nH]nc3CC12F; -4; -4
C=CCC1NC(=O)C1c1ccc(Cl)cc1: C=CCC1NC(O)=C1c1ccc(Cl)cc1; 107; 106
C=CCC1NC(=O)C1c1ccc(Cl)cc1: C=CCC1N=C(O)C1c1ccc(Cl)cc1; 63; 63